# Calculated conformers (isolated molecules, atoms numbered as in the SMILES, hydrogens last, ±0.004 eV)

## CN1CC[C@@H](C(=O)[C@H]2CCS[C@@H]3CCCC[C@@H]23)C1

conformer: shape | energy above the lowest (eV)
1: C4-C5-C6-O7 110°; C5-C6-C8-C9 126° | 0.000
2: C4-C5-C6-O7 10°; C5-C6-C8-C9 90° | 0.009
3: C4-C5-C6-O7 79°; C5-C6-C8-C9 47° | 0.026
4: C4-C5-C6-O7 52°; C5-C6-C8-C9 -51° | 0.032
5: C4-C5-C6-O7 50°; C5-C6-C8-C9 61° | 0.043

## CN1CC[C@@H](C(N)=O)OC1

1: C4-C5-C6-N7 117°; C5-C6-N7-H19 180°; C1 on N2 equatorial; C6 on C5 equatorial | 0.000
2: C4-C5-C6-N7 130°; C5-C6-N7-H19 8° | 0.204
3: C4-C5-C6-N7 149°; C5-C6-N7-H19 -174° | 0.223
4: C4-C5-C6-N7 127°; C5-C6-N7-H19 -178° | 0.253

## CN1CC[C@@](/C=C/S(=O)(=O)c2ncc(F)[nH]2)(NNC(F)F)[C@@H](Cl)C1

1: C4-C5-C6-C7 30°; C6-C7-S8-O9 150°; C7-S8-C11-N12 48°; C4-C5-N17-N18 -64°; C5-N17-N18-C19 139°; C1 on N2 equatorial; C6 on C5 axial; N17 on C5 equatorial; Cl23 on C22 axial; hydrogen bond N18-H···N12 2.18 Å | 0.000
2: C4-C5-C6-C7 72°; C6-C7-S8-O9 -133°; C7-S8-C11-N12 63°; C4-C5-N17-N18 158°; C5-N17-N18-C19 82°; C1 on N2 equatorial; C6 on C5 axial; N17 on C5 equatorial; Cl23 on C22 axial | 0.029
3: C4-C5-C6-C7 -7°; C6-C7-S8-O9 -143°; C7-S8-C11-N12 -61°; C4-C5-N17-N18 -53°; C5-N17-N18-C19 -149°; C1 on N2 equatorial; C6 on C5 equatorial; N17 on C5 axial; Cl23 on C22 equatorial | 0.037
4: C4-C5-C6-C7 84°; C6-C7-S8-O9 -10°; C7-S8-C11-N12 -61°; C4-C5-N17-N18 174°; C5-N17-N18-C19 -177°; C1 on N2 equatorial; C6 on C5 axial; N17 on C5 equatorial; Cl23 on C22 axial | 0.140
5: C4-C5-C6-C7 -138°; C6-C7-S8-O9 1°; C7-S8-C11-N12 64°; C4-C5-N17-N18 -178°; C5-N17-N18-C19 -106°; C1 on N2 axial; C6 on C5 axial; N17 on C5 equatorial; Cl23 on C22 axial | 0.172

## CN1CC[C@@](/C=C/S(=O)(=O)c2ncc(F)[nH]2)(NNC(F)F)[C@H](Cl)C1

1: C4-C5-C6-C7 -139°; C6-C7-S8-O9 143°; C7-S8-C11-N12 67°; C4-C5-N17-N18 -60°; C5-N17-N18-C19 152°; C1 on N2 equatorial; C6 on C5 equatorial; N17 on C5 axial; Cl23 on C22 axial | 0.000
2: C4-C5-C6-C7 23°; C6-C7-S8-O9 -1°; C7-S8-C11-N12 69°; C4-C5-N17-N18 -61°; C5-N17-N18-C19 144°; C1 on N2 equatorial; C6 on C5 equatorial; N17 on C5 axial; Cl23 on C22 axial | 0.020
3: C4-C5-C6-C7 -133°; C6-C7-S8-O9 10°; C7-S8-C11-N12 66°; C4-C5-N17-N18 172°; C5-N17-N18-C19 140°; hydrogen bond N17-H···N2 2.20 Å | 0.108
4: C4-C5-C6-C7 8°; C6-C7-S8-O9 136°; C7-S8-C11-N12 -64°; C4-C5-N17-N18 175°; C5-N17-N18-C19 145°; C1 on N2 axial; C6 on C5 equatorial; N17 on C5 axial; Cl23 on C22 axial | 0.169

## CN1CC[C@@H](CCCc2ccc(C(F)F)cc2N)N1

1: C4-C5-C6-C7 -176°; C5-C6-C7-C8 -84°; C6-C7-C8-C9 158°; C7-C8-C9-C10 107°; C11-C12-C13-F14 42° | 0.000
2: C4-C5-C6-C7 161°; C5-C6-C7-C8 55°; C6-C7-C8-C9 -168°; C7-C8-C9-C10 -100°; C11-C12-C13-F14 30° | 0.009
3: C4-C5-C6-C7 174°; C5-C6-C7-C8 57°; C6-C7-C8-C9 172°; C7-C8-C9-C10 97°; C11-C12-C13-F14 -32° | 0.127
4: C4-C5-C6-C7 173°; C5-C6-C7-C8 57°; C6-C7-C8-C9 174°; C7-C8-C9-C10 96°; C11-C12-C13-F14 -17° | 0.143
5: C4-C5-C6-C7 -67°; C5-C6-C7-C8 180°; C6-C7-C8-C9 180°; C7-C8-C9-C10 2°; C11-C12-C13-F14 31° | 0.149

## CN1CC[C@@](CO)(OCc2nnsn2)OC[C@@H]1C=O

1: C4-C5-C6-O7 53°; C5-C6-O7-H29 78°; C4-C5-O8-C9 175°; C5-O8-C9-C10 119°; O8-C9-C10-N11 -43°; hydrogen bond O7-H···N11 2.02 Å | 0.000
2: C4-C5-C6-O7 59°; C5-C6-O7-H29 78°; C4-C5-O8-C9 173°; C5-O8-C9-C10 125°; O8-C9-C10-N11 -51°; hydrogen bond O7-H···N11 2.01 Å | 0.038
3: C4-C5-C6-O7 -65°; C5-C6-O7-H29 -54°; C4-C5-O8-C9 177°; C5-O8-C9-C10 -153°; O8-C9-C10-N11 65° | 0.078
4: C4-C5-C6-O7 55°; C5-C6-O7-H29 78°; C4-C5-O8-C9 173°; C5-O8-C9-C10 120°; O8-C9-C10-N11 -45°; hydrogen bond O7-H···N11 2.00 Å | 0.108
5: C4-C5-C6-O7 -177°; C5-C6-O7-H29 -45°; C4-C5-O8-C9 102°; C5-O8-C9-C10 81°; O8-C9-C10-N11 30°; hydrogen bond O7-H···N11 2.11 Å | 0.185